Electron affinities of radicals, calculated (isolated molecules, 298.15 K, machine-learned potential, ±2 kJ/mol)

radical	anion	electron affinity (kJ/mol)
COC(=O)[CH]c1ccc([N+](=O)[O-])cc1	COC(=O)[CH-]c1ccc([N+](=O)[O-])cc1	268